**Conformers, computed (gas phase, atoms numbered as in the SMILES, hydrogens last, machine-learned potential, ±0.004 eV)**

**C[P@@](C/C=N/O)n1cnnc1O**

conformer: shape, energy above the lowest (eV)
1: C1-P2-C3-C4 170°; P2-C3-C4-N5 -102°; C4-N5-O6-H19 -177°; C1-P2-N7-C8 136°; N10-C11-O12-H21 3°, 0.000
2: C1-P2-C3-C4 -77°; P2-C3-C4-N5 6°; C4-N5-O6-H19 178°; C1-P2-N7-C8 130°; N10-C11-O12-H21 0°, 0.014
3: C1-P2-C3-C4 -77°; P2-C3-C4-N5 107°; C4-N5-O6-H19 -178°; C1-P2-N7-C8 130°; N10-C11-O12-H21 0°, 0.016
4: C1-P2-C3-C4 167°; P2-C3-C4-N5 109°; C4-N5-O6-H19 -180°; C1-P2-N7-C8 130°; N10-C11-O12-H21 -1°, 0.029
5: C1-P2-C3-C4 49°; P2-C3-C4-N5 -101°; C4-N5-O6-H19 178°; C1-P2-N7-C8 143°; N10-C11-O12-H21 1°, 0.049

**Cc1oc(CBr)c(S)c1C(N)=O**

1: O3-C4-C5-Br6 -83°; C4-C7-S8-H18 -93°; C7-C9-C10-N11 1°; C9-C10-N11-H19 177°, 0.000
2: O3-C4-C5-Br6 85°; C4-C7-S8-H18 90°; C7-C9-C10-N11 2°; C9-C10-N11-H19 -177°, 0.006
3: O3-C4-C5-Br6 81°; C4-C7-S8-H18 -114°; C7-C9-C10-N11 10°; C9-C10-N11-H19 174°, 0.006
4: O3-C4-C5-Br6 -82°; C4-C7-S8-H18 157°; C7-C9-C10-N11 -154°; C9-C10-N11-H19 172°, 0.053
5: O3-C4-C5-Br6 94°; C4-C7-S8-H18 23°; C7-C9-C10-N11 159°; C9-C10-N11-H19 -26°, 0.139